Conformers (calculated, gas phase, atoms numbered as in the SMILES, hydrogens last, machine-learned potential, ±0.4 kJ/mol)

O/N=C(\F)CCF:

{"conformer": "1", "shape": "H8-O1-N2-C3 -179°; N2-C3-C5-C6 -122°; C3-C5-C6-F7 64°", "energy_above_the_lowest_kj_per_mol": 0.0}
{"conformer": "2", "shape": "H8-O1-N2-C3 179°; N2-C3-C5-C6 -103°; C3-C5-C6-F7 -65°", "energy_above_the_lowest_kj_per_mol": 4.1}
{"conformer": "3", "shape": "H8-O1-N2-C3 -1°; N2-C3-C5-C6 -102°; C3-C5-C6-F7 -63°", "energy_above_the_lowest_kj_per_mol": 10.9}

O/N=C(\F)CCl:

{"conformer": "1", "shape": "H7-O1-N2-C3 -179°; N2-C3-C5-Cl6 -115°", "energy_above_the_lowest_kj_per_mol": 0.0}
{"conformer": "2", "shape": "H7-O1-N2-C3 -1°; N2-C3-C5-Cl6 -116°", "energy_above_the_lowest_kj_per_mol": 8.8}

O/N=C(/F)C[SiH3]:

{"conformer": "1", "shape": "H7-O1-N2-C3 -179°; N2-C3-C5-Si6 -93°", "energy_above_the_lowest_kj_per_mol": 0.0}
{"conformer": "2", "shape": "H7-O1-N2-C3 -180°; N2-C3-C5-Si6 180°", "energy_above_the_lowest_kj_per_mol": 8.2}

O/N=C(/O)C[C@H]1CO1:

{"conformer": "1", "shape": "H9-O1-N2-C3 -177°; N2-C3-O4-H10 1°; N2-C3-C5-C6 -95°; C3-C5-C6-C7 93°", "energy_above_the_lowest_kj_per_mol": 0.0}
{"conformer": "2", "shape": "H9-O1-N2-C3 179°; N2-C3-O4-H10 -1°; N2-C3-C5-C6 82°; C3-C5-C6-C7 88°", "energy_above_the_lowest_kj_per_mol": 0.1}
{"conformer": "3", "shape": "H9-O1-N2-C3 -178°; N2-C3-O4-H10 2°; N2-C3-C5-C6 -77°; C3-C5-C6-C7 -147°", "energy_above_the_lowest_kj_per_mol": 2.4}
{"conformer": "4", "shape": "H9-O1-N2-C3 180°; N2-C3-O4-H10 -159°; N2-C3-C5-C6 127°; C3-C5-C6-C7 -25°; hydrogen bond O4-H···O8 1.86 Å", "energy_above_the_lowest_kj_per_mol": 3.0}
{"conformer": "5", "shape": "H9-O1-N2-C3 -179°; N2-C3-O4-H10 0°; N2-C3-C5-C6 176°; C3-C5-C6-C7 94°", "energy_above_the_lowest_kj_per_mol": 4.3}

O/N=C(/O)CCF:

{"conformer": "1", "shape": "H8-O1-N2-C3 -177°; N2-C3-O4-H9 1°; N2-C3-C5-C6 -81°; C3-C5-C6-F7 -178°", "energy_above_the_lowest_kj_per_mol": 0.0}
{"conformer": "2", "shape": "H8-O1-N2-C3 176°; N2-C3-O4-H9 2°; N2-C3-C5-C6 -127°; C3-C5-C6-F7 63°", "energy_above_the_lowest_kj_per_mol": 1.3}
{"conformer": "3", "shape": "H8-O1-N2-C3 -180°; N2-C3-O4-H9 0°; N2-C3-C5-C6 -180°; C3-C5-C6-F7 180°", "energy_above_the_lowest_kj_per_mol": 3.5}
{"conformer": "4", "shape": "H8-O1-N2-C3 -179°; N2-C3-O4-H9 164°; N2-C3-C5-C6 -121°; C3-C5-C6-F7 -64°", "energy_above_the_lowest_kj_per_mol": 11.6}
{"conformer": "5", "shape": "H8-O1-N2-C3 62°; N2-C3-O4-H9 1°; N2-C3-C5-C6 -89°; C3-C5-C6-F7 63°", "energy_above_the_lowest_kj_per_mol": 16.8}

O/N=C(\O)CCF:

{"conformer": "1", "shape": "H8-O1-N2-C3 -176°; N2-C3-O4-H9 2°; N2-C3-C5-C6 -123°; C3-C5-C6-F7 63°; hydrogen bond O4-H···O1 1.95 Å", "energy_above_the_lowest_kj_per_mol": 0.0}
{"conformer": "2", "shape": "H8-O1-N2-C3 -179°; N2-C3-O4-H9 1°; N2-C3-C5-C6 -69°; C3-C5-C6-F7 -62°; hydrogen bond O4-H···O1 1.96 Å", "energy_above_the_lowest_kj_per_mol": 6.4}
{"conformer": "3", "shape": "H8-O1-N2-C3 -180°; N2-C3-O4-H9 171°; N2-C3-C5-C6 -125°; C3-C5-C6-F7 -66°", "energy_above_the_lowest_kj_per_mol": 19.1}
{"conformer": "4", "shape": "H8-O1-N2-C3 -1°; N2-C3-O4-H9 166°; N2-C3-C5-C6 -123°; C3-C5-C6-F7 -64°", "energy_above_the_lowest_kj_per_mol": 20.5}
{"conformer": "5", "shape": "H8-O1-N2-C3 -180°; N2-C3-O4-H9 180°; N2-C3-C5-C6 0°; C3-C5-C6-F7 180°", "energy_above_the_lowest_kj_per_mol": 27.7}